Tautomeric equilibria, calculated (isolated molecules, 298.15 K, machine-learned potential, ±0.4 kcal/mol)

tautomer A	tautomer B	ΔH (A to B) (kcal/mol)	ΔG (A to B) (kcal/mol)	B at equilibrium (%)
N#CC=[N+]([O-])O	N#CC[N+](=O)[O-]	-7.0	-7.3	>99
N#CC1CC(Cl)=C(O)O1	N#CC1CC(Cl)C(=O)O1	-21.7	-21.4	>99
COc1ccc2[nH]c(C#N)nc2c1	COc1ccc2nc(C#N)[nH]c2c1	-0.2	-0.2	58
N=C(O)C1COC(S)C1	NC(=O)C1COC(S)C1	-12.0	-12.0	>99
NC(O)=C1COC(S)C1	NC(=O)C1COC(S)C1	-23.3	-22.9	>99